Computed positions (Å), relaxed molecules. Atoms in the order of the SMILES, hydrogens last

# COP(=O)(OC)O[C@@H]1CCC[C@@H]1C(F)(F)F

Angles: C1–O2–P3 118°, O2–P3–O4 116°, O2–P3–O5 102°, O2–P3–O7 103°, O4–P3–O5 116°, O4–P3–O7 115°, O5–P3–O7 103°, P3–O5–C6 118°, P3–O7–C8 120°, O7–C8–C9 110°, O7–C8–C12 108°, C9–C8–C12 102°, C8–C9–C10 104°, C9–C10–C11 106°, C10–C11–C12 105°, C8–C12–C11 105°, C8–C12–C13 116°, C11–C12–C13 115°, C12–C13–F14 110°, C12–C13–F15 111°, C12–C13–F16 114°, F14–C13–F15 107°, F14–C13–F16 107°, F15–C13–F16 107°

{"atoms": ["C", "O", "P", "O", "O", "C", "O", "C", "C", "C", "C", "C", "C", "F", "F", "F", "H", "H", "H", "H", "H", "H", "H", "H", "H", "H", "H", "H", "H", "H"],
 "positions": [[1.621, 2.436, 1.67], [2.165, 1.4, 0.836], [1.478, -0.01, 0.881], [1.24, -0.564, 2.209], [2.406, -0.86, -0.061], [3.646, -1.341, 0.48], [0.188, 0.194, 0.003], [-0.957, -0.658, 0.2], [-0.871, -1.855, -0.73], [-1.165, -1.27, -2.12], [-2.038, -0.015, -1.873], [-2.176, 0.078, -0.344], [-2.384, 1.474, 0.184], [-3.604, 1.924, -0.151], [-2.306, 1.507, 1.521], [-1.507, 2.366, -0.283], [2.328, 3.257, 1.638], [0.659, 2.757, 1.275], [1.507, 2.073, 2.689], [3.472, -1.821, 1.44], [4.344, -0.514, 0.594], [4.035, -2.057, -0.235], [-1.029, -0.908, 1.256], [0.095, -2.351, -0.661], [-1.641, -2.571, -0.438], [-1.662, -1.993, -2.763], [-0.235, -0.984, -2.607], [-3.014, -0.084, -2.348], [-1.546, 0.876, -2.255], [-3.049, -0.485, -0.011]]}

# C=C[C@@H](OC/C=C/CC(C)=O)C(C)C

Angles: C1–C2–C3 125°, C2–C3–O4 112°, C2–C3–C12 112°, O4–C3–C12 108°, C3–O4–C5 113°, O4–C5–C6 111°, C5–C6–C7 123°, C6–C7–C8 124°, C7–C8–C9 112°, C8–C9–C10 116°, C8–C9–O11 122°, C10–C9–O11 122°, C3–C12–C13 110°, C3–C12–C14 112°, C13–C12–C14 111°

{"atoms": ["C", "C", "C", "O", "C", "C", "C", "C", "C", "C", "O", "C", "C", "C", "H", "H", "H", "H", "H", "H", "H", "H", "H", "H", "H", "H", "H", "H", "H", "H", "H", "H", "H", "H"],
 "positions": [[-1.038, 2.354, 2.876], [-0.533, 1.159, 2.582], [0.181, 0.814, 1.304], [0.124, 1.882, 0.37], [-1.048, 1.852, -0.438], [-0.93, 0.799, -1.493], [-1.662, -0.313, -1.506], [-1.467, -1.43, -2.474], [-0.951, -2.694, -1.804], [-0.788, -3.898, -2.695], [-0.685, -2.726, -0.624], [1.652, 0.457, 1.542], [2.253, -0.163, 0.288], [2.46, 1.663, 2.004], [-0.958, 3.175, 2.178], [-1.534, 2.533, 3.819], [-0.617, 0.345, 3.296], [-0.298, -0.074, 0.873], [-1.122, 2.845, -0.879], [-1.935, 1.68, 0.179], [-0.147, 0.941, -2.231], [-2.416, -0.458, -0.739], [-2.397, -1.686, -2.993], [-0.752, -1.15, -3.253], [-0.157, -3.651, -3.549], [-1.76, -4.197, -3.089], [-0.352, -4.717, -2.133], [1.656, -0.296, 2.337], [2.252, 0.562, -0.526], [1.683, -1.037, -0.03], [3.283, -0.47, 0.466], [2.044, 2.102, 2.909], [3.49, 1.372, 2.206], [2.467, 2.429, 1.23]]}